## Conformers (computed, gas phase, atoms numbered as in the SMILES, hydrogens last, ±0.4 kJ/mol)

### CS(=O)(=O)[C@@H](N)Cc1cccs1

{"conformer": "1", "shape": "C1-S2-C5-N6 157°; S2-C5-N6-H17 -51°; S2-C5-C7-C8 62°; C5-C7-C8-C9 -109°", "relative_energy_kj_per_mol": 0.0}
{"conformer": "2", "shape": "C1-S2-C5-N6 61°; S2-C5-N6-H17 64°; S2-C5-C7-C8 178°; C5-C7-C8-C9 99°", "relative_energy_kj_per_mol": 3.6}
{"conformer": "3", "shape": "C1-S2-C5-N6 162°; S2-C5-N6-H17 -52°; S2-C5-C7-C8 67°; C5-C7-C8-C9 60°", "relative_energy_kj_per_mol": 4.1}
{"conformer": "4", "shape": "C1-S2-C5-N6 -61°; S2-C5-N6-H17 -64°; S2-C5-C7-C8 174°; C5-C7-C8-C9 100°", "relative_energy_kj_per_mol": 4.1}
{"conformer": "5", "shape": "C1-S2-C5-N6 -51°; S2-C5-N6-H17 -54°; S2-C5-C7-C8 -64°; C5-C7-C8-C9 105°", "relative_energy_kj_per_mol": 4.7}

### CS(=O)(=O)[C@@H](N)Cc1ccncc1

{"conformer": "1", "shape": "C1-S2-C5-N6 156°; S2-C5-N6-H18 -50°; S2-C5-C7-C8 65°; C5-C7-C8-C9 -109°", "relative_energy_kj_per_mol": 0.0}
{"conformer": "2", "shape": "C1-S2-C5-N6 60°; S2-C5-N6-H18 -175°; S2-C5-C7-C8 176°; C5-C7-C8-C9 -80°", "relative_energy_kj_per_mol": 1.4}
{"conformer": "3", "shape": "C1-S2-C5-N6 -49°; S2-C5-N6-H18 -53°; S2-C5-C7-C8 -68°; C5-C7-C8-C9 -77°", "relative_energy_kj_per_mol": 4.9}
{"conformer": "4", "shape": "C1-S2-C5-N6 75°; S2-C5-N6-H18 -66°; S2-C5-C7-C8 -72°; C5-C7-C8-C9 93°", "relative_energy_kj_per_mol": 7.5}